Reaction energies (computed, isolated molecules, 298.15 K, from a machine-learned potential, ±0.03 eV)

reaction	type	heat of reaction (eV)
O=C(O)c1ncco1 + CO = COC(=O)c1ncco1 + O	esterification with methanol	-0.185
COC(CF)OC + C = CF + COC(C)OC	exchange of groups with methane	0.136
CCc1cc(CN)cc(CO)c1 + C = CC + Cc1cc(CN)cc(CO)c1	exchange of groups with methane	0.117
CCCC(CS)N(C)C + ClCl = CN(C)C(CS)CCCCl + Cl	chlorination of a saturated carbon	-1.285
Nc1ncnc(O)c1C(=NO)S(N)(=O)=O + ClCl = Nc1nc(Cl)nc(O)c1C(=NO)S(N)(=O)=O + Cl	chlorination of the aromatic ring	-1.310
COc1ncc(C)cn1 + ClCl = COc1ncc(C)c(Cl)n1 + Cl	chlorination of the aromatic ring	-1.388
CC(C)(C)c1cc(C(N)=O)ccn1 + O[N+](=O)[O-] = CC(C)(C)c1cc(C(N)=O)cc([N+](=O)[O-])n1 + O	nitration of the aromatic ring with nitric acid	-1.271
COC(=O)CC(C=O)c1ccc(C)cc1 + ClCl = COC(=O)CC(C=O)c1ccc(C)cc1Cl + Cl	chlorination of the aromatic ring	-1.267